Conformers of C=C[C@H]1CN[C@H](OP(C)C)SC[C@]1(Cl)CC(=O)[C@@H]1CC[C@@H](N)N1 (computed, isolated molecules, atoms numbered as in the SMILES, hydrogens last, machine-learned potential, ±0.004 eV):

conformer: shape | relative energy (eV)
1: C1-C2-C3-C4 90°; N5-C6-O7-P8 65°; C6-O7-P8-C9 -103°; C12-C13-C15-C16 169°; C13-C15-C16-O17 69°; hydrogen bond N23-H···O17 2.14 Å | 0.000
2: C1-C2-C3-C4 109°; N5-C6-O7-P8 -85°; C6-O7-P8-C9 153°; C12-C13-C15-C16 56°; C13-C15-C16-O17 -30° | 0.024
3: C1-C2-C3-C4 104°; N5-C6-O7-P8 151°; C6-O7-P8-C9 108°; C12-C13-C15-C16 56°; C13-C15-C16-O17 -36° | 0.054
4: C1-C2-C3-C4 109°; N5-C6-O7-P8 72°; C6-O7-P8-C9 -106°; C12-C13-C15-C16 -63°; C13-C15-C16-O17 2° | 0.138
5: C1-C2-C3-C4 1°; N5-C6-O7-P8 142°; C6-O7-P8-C9 -55°; C12-C13-C15-C16 58°; C13-C15-C16-O17 -22°; hydrogen bond N23-H···O17 2.22 Å | 0.177